Bonds broken and formed (computed, isolated molecules, 298.15 K, bond dissociation enthalpies in kcal/mol, machine-learned potential, ±0.5 kcal/mol)

CC(C)CC=CCCl + N (ammonia) → NC=CCCl + CC(C)C (isobutane): ΔH 3.5 kcal/mol
  broken: C-C in CC(C)CC=CCCl 102.3, N-H in N (ammonia) 107.2
  formed: C-N in NC=CCCl 104.2, C-H in CC(C)C (isobutane) 101.8

COCN=CCN(C)C + ClCl (chlorine) → CN(C)CCl + COCN=CCl: ΔH -29.2 kcal/mol
  broken: C-C in COCN=CCN(C)C 82.2, Cl-Cl in ClCl (chlorine) 57.8
  formed: C-Cl in CN(C)CCl 81.9, C-Cl in COCN=CCl 87.3

CCCSSCCN + ClCl (chlorine) → CCCSSC(Cl)CN + Cl (hydrogen chloride): ΔH -29.6 kcal/mol
  broken: C-H in CCCSSCCN 94.6, Cl-Cl in ClCl (chlorine) 57.8
  formed: C-Cl in CCCSSC(Cl)CN 79.0, H-Cl in Cl (hydrogen chloride) 103.0

C=CCC(=O)OC + CCl (chloromethane) → C (methane) + C=CCC(=O)OCCl: ΔH -4.0 kcal/mol
  broken: H-C in C=CCC(=O)OC 99.5, C-Cl in CCl (chloromethane) 83.6
  formed: H-C in C (methane) 104.7, C-Cl in C=CCC(=O)OCCl 82.4

CC(CCF)=NO + S (hydrogen sulfide) → CC(CCS)=NO + F (hydrogen fluoride): ΔH -7.0 kcal/mol
  broken: C-F in CC(CCF)=NO 113.6, S-H in S (hydrogen sulfide) 90.9
  formed: C-S in CC(CCS)=NO 75.2, F-H in F (hydrogen fluoride) 136.3